# Bonds broken and formed (computed, gas phase, 298.15 K, bond dissociation enthalpies in kcal/mol, machine-learned potential, ±0.5 kcal/mol)

C=CC=CC=O + hydrogen peroxide (OO) -> water (O) + O=CC=CC=CO; broken H-C in C=CC=CC=O 112.0, O-O in hydrogen peroxide (OO) 50.1; formed H-O in water (O) 118.6, C-O in O=CC=CC=CO 111.4; ΔH 162.1 - 230.0 = -67.9 kcal/mol